A distorted molecule, computed positions (Å) and forces (kJ/mol/Å, ±0.9). Atoms in the order of the SMILES, hydrogens last

## C[C@H](CC=O)c1cccs1

Energy above the relaxed shape: 90.4 kJ/mol

20
positions, forces
C 1.349 1.391 -0.329 10.2 -19.7 -15.6
C 0.724 0.087 0.164 -5.3 66.0 200.0
C 1.184 -1.131 -0.498 -108.2 74.3 -691.3
C 2.589 -1.492 -0.547 56.9 -44.5 142.3
O 3.337 -1.036 0.283 98.1 23.7 -1.0
C -0.771 0.186 0.251 0.8 -10.2 -4.5
C -1.552 0.124 1.371 -0.5 -0.5 -1.1
C -2.942 0.266 1.097 4.6 -0.3 1.0
C -3.193 0.434 -0.232 3.8 0.1 -3.7
S -1.746 0.422 -1.152 -1.0 -0.8 -1.6
H 1.003 1.623 -1.338 0.5 -4.1 -2.0
H 2.434 1.316 -0.339 1.0 1.3 -0.3
H 1.065 2.219 0.318 -2.9 -7.0 1.3
H 1.085 -0.106 1.176 -19.5 60.3 48.9
H 0.972 -0.880 -1.771 53.3 -66.3 273.4
H 0.552 -1.980 -0.488 -67.0 -94.9 66.9
H 2.940 -2.278 -1.240 -23.3 22.1 -15.0
H -1.139 -0.019 2.359 -0.1 0.6 0.7
H -3.714 0.247 1.850 -1.2 -0.5 1.6
H -4.142 0.565 -0.722 -0.4 0.3 -0.1